Proton affinity by substituent, computed (isolated molecules, 298.15 K, ±2 kJ/mol)

| substituent | molecule | product | proton affinity (kJ/mol) |
| --- | --- | --- | --- |
| mercapto | CC(=O)OCC(=O)CS | CC(=O)OCC(=[OH+])CS | 847.3 |
| methyl | CCC(=O)COC(C)=O | CCC(=[OH+])COC(C)=O | 853.8 |
| 4-fluorophenyl | CC(=O)OCC(=O)Cc1ccc(F)cc1 | CC(=O)OCC(=[OH+])Cc1ccc(F)cc1 | 854.6 |
| phenyl | CC(=O)OCC(=O)Cc1ccccc1 | CC(=O)OCC(=[OH+])Cc1ccccc1 | 863.2 |
| methylthio | CSCC(=O)COC(C)=O | CSCC(=[OH+])COC(C)=O | 866.2 |